# Enthalpies of isomers, calculated (isolated molecules, 298.15 K)

## C14H17NO (±1.1 kJ/mol)

isomer,relative enthalpy (kJ/mol)
C=C[C@H](C[C@@H](C=C)[C@H]1CO1)c1ccncc1,4.1
C=C[C@@H](C[C@@H](C=C)[C@H]1CO1)c1ccncc1,1.5
C=C[C@H](C[C@@H](C=C)[C@@H]1CO1)c1ccncc1,0.6
C=C[C@@H](C[C@@H](C=C)[C@@H]1CO1)c1ccncc1,0.0

## C13H20 (±2 kJ/mol)

isomer,relative enthalpy (kJ/mol)
C=C[C@@H](C[C@@H](C=C)C1CC1)C1CC1,59.8
C#CC[C@H](C=C)C[C@@H](C=C)C(C)C,49.1
C=C[C@H](C#CC)C[C@@H](C=C)C(C)C,35.2
C=CC(C=C)C[C@H](C=C)C1CCC1,28.2
C=CC[C@H](C=C)C[C@@H](C=C)CC=C,14.3
C=CC[C@H](C=C)C[C@@H](C=C)C(=C)C,0.0

## C14H18FN5O4 (±1.4 kJ/mol)

isomer,relative enthalpy (kJ/mol)
C=CO[C@H]([C@H](C)n1nnc(C(=O)[C@@H](F)/C=N/O)n1)C1(C(C)=O)CC1,14.7
C=CO[C@H]([C@H](C)n1nnc(C(=O)[C@H](F)/C=N\O)n1)C1(C(C)=O)CC1,12.8
C=CO[C@H]([C@@H](C)n1nnc(C(=O)[C@H](F)/C=N\O)n1)C1(C(C)=O)CC1,6.2
C=CO[C@H]([C@@H](C)n1nnc(C(=O)[C@H](F)/C=N/O)n1)C1(C(C)=O)CC1,0.0

## C10H10N2 (±0.9 kJ/mol)

isomer,relative enthalpy (kJ/mol)
N#Cc1cccc(/C=C\CN)c1,8.5
N#Cc1cccc(/C=C/CN)c1,0.0

## C10H9F3O2 (±1 kJ/mol)

isomer,relative enthalpy (kJ/mol)
C=CO[C@H](/C=C\C(F)(F)F)c1ccco1,11.9
C=CO[C@H](/C=C/C(F)(F)F)c1ccco1,0.0

## C11H14N2O3S2 (±1.2 kJ/mol)

isomer,relative enthalpy (kJ/mol)
O=S(=O)(c1ccncn1)[C@H]1OCC[C@@H]2SCC[C@@H]12,9.1
O=S(=O)(c1ccncn1)[C@H]1OCC[C@H]2SCC[C@@H]21,5.5
O=S(=O)(c1ccncn1)[C@H]1OCC[C@H]2SCC[C@H]21,4.0
O=S(=O)(c1ccncn1)[C@H]1OCC[C@@H]2SCC[C@H]12,0.0